Computed conformers (gas phase, atoms numbered as in the SMILES, hydrogens last, machine-learned potential, ±0.1 kcal/mol):

C=C/C(O)=C\C(=O)CCC:

conformer	shape	energy above the lowest (kcal/mol)
1	C1-C2-C3-O4 0°; C2-C3-O4-H14 180°; C3-C5-C6-O7 0°; C5-C6-C8-C9 170°; C6-C8-C9-C10 -71°	0.00
2	C1-C2-C3-O4 1°; C2-C3-O4-H14 -179°; C3-C5-C6-O7 -1°; C5-C6-C8-C9 79°; C6-C8-C9-C10 180°	0.70
3	C1-C2-C3-O4 12°; C2-C3-O4-H14 11°; C3-C5-C6-O7 1°; C5-C6-C8-C9 -171°; C6-C8-C9-C10 72°	0.94
4	C1-C2-C3-O4 12°; C2-C3-O4-H14 11°; C3-C5-C6-O7 2°; C5-C6-C8-C9 180°; C6-C8-C9-C10 180°	0.94

C=C/C(O)=C/C(=O)CCC#N:

conformer	shape	energy above the lowest (kcal/mol)
1	C1-C2-C3-O4 0°; C2-C3-O4-H15 -180°; C3-C5-C6-O7 0°; C5-C6-C8-C9 -179°; C6-C8-C9-C10 180°; hydrogen bond O4-H···O7 1.68 Å	0.00
2	C1-C2-C3-O4 -1°; C2-C3-O4-H15 -179°; C3-C5-C6-O7 -1°; C5-C6-C8-C9 152°; C6-C8-C9-C10 -71°; hydrogen bond O4-H···O7 1.66 Å	0.80
3	C1-C2-C3-O4 163°; C2-C3-O4-H15 180°; C3-C5-C6-O7 0°; C5-C6-C8-C9 178°; C6-C8-C9-C10 179°; hydrogen bond O4-H···O7 1.66 Å	2.20
4	C1-C2-C3-O4 -164°; C2-C3-O4-H15 -179°; C3-C5-C6-O7 0°; C5-C6-C8-C9 158°; C6-C8-C9-C10 -69°; hydrogen bond O4-H···O7 1.65 Å	2.94
5	C1-C2-C3-O4 -157°; C2-C3-O4-H15 179°; C3-C5-C6-O7 -1°; C5-C6-C8-C9 -96°; C6-C8-C9-C10 67°; hydrogen bond O4-H···O7 1.64 Å	3.19

C=C/C(O)=C\C(=O)CCC#N:

conformer	shape	energy above the lowest (kcal/mol)
1	C1-C2-C3-O4 1°; C2-C3-O4-H15 -180°; C3-C5-C6-O7 1°; C5-C6-C8-C9 -178°; C6-C8-C9-C10 -180°	0.00
2	C1-C2-C3-O4 13°; C2-C3-O4-H15 11°; C3-C5-C6-O7 3°; C5-C6-C8-C9 -180°; C6-C8-C9-C10 -180°	0.90
3	C1-C2-C3-O4 0°; C2-C3-O4-H15 179°; C3-C5-C6-O7 1°; C5-C6-C8-C9 168°; C6-C8-C9-C10 -72°	0.93

C=C/C(O)=C/C(=O)CCC(C)=O:

conformer	shape	energy above the lowest (kcal/mol)
1	C1-C2-C3-O4 0°; C2-C3-O4-H16 -180°; C3-C5-C6-O7 0°; C5-C6-C8-C9 176°; C6-C8-C9-C10 -67°; hydrogen bond O4-H···O7 1.67 Å	0.00
2	C1-C2-C3-O4 0°; C2-C3-O4-H16 -180°; C3-C5-C6-O7 1°; C5-C6-C8-C9 176°; C6-C8-C9-C10 -67°; hydrogen bond O4-H···O7 1.67 Å	0.01
3	C1-C2-C3-O4 0°; C2-C3-O4-H16 180°; C3-C5-C6-O7 0°; C5-C6-C8-C9 179°; C6-C8-C9-C10 179°; hydrogen bond O4-H···O7 1.66 Å	1.03

C=C/C(O)=C\C(=O)CCC(C)=O:

conformer	shape	energy above the lowest (kcal/mol)
1	C1-C2-C3-O4 0°; C2-C3-O4-H16 -179°; C3-C5-C6-O7 -1°; C5-C6-C8-C9 -178°; C6-C8-C9-C10 66°	0.00
2	C1-C2-C3-O4 11°; C2-C3-O4-H16 9°; C3-C5-C6-O7 -1°; C5-C6-C8-C9 -178°; C6-C8-C9-C10 65°	1.05
3	C1-C2-C3-O4 1°; C2-C3-O4-H16 -180°; C3-C5-C6-O7 1°; C5-C6-C8-C9 -179°; C6-C8-C9-C10 -177°	1.10
4	C1-C2-C3-O4 12°; C2-C3-O4-H16 11°; C3-C5-C6-O7 3°; C5-C6-C8-C9 180°; C6-C8-C9-C10 179°	2.19
5	C1-C2-C3-O4 -2°; C2-C3-O4-H16 180°; C3-C5-C6-O7 178°; C5-C6-C8-C9 -178°; C6-C8-C9-C10 -67°	2.71

C=C/C(O)=C\C(=O)CCCO:

conformer	shape	energy above the lowest (kcal/mol)
1	C1-C2-C3-O4 14°; C2-C3-O4-H15 12°; C3-C5-C6-O7 5°; C5-C6-C8-C9 -179°; C6-C8-C9-C10 -84°; hydrogen bond O11-H···O7 2.03 Å	0.00
2	C1-C2-C3-O4 0°; C2-C3-O4-H15 180°; C3-C5-C6-O7 1°; C5-C6-C8-C9 -179°; C6-C8-C9-C10 -175°	0.59
3	C1-C2-C3-O4 11°; C2-C3-O4-H15 11°; C3-C5-C6-O7 1°; C5-C6-C8-C9 178°; C6-C8-C9-C10 -177°	1.62
4	C1-C2-C3-O4 0°; C2-C3-O4-H15 0°; C3-C5-C6-O7 -3°; C5-C6-C8-C9 -172°; C6-C8-C9-C10 73°	1.79